Calculated positions (Å) and forces (eV/Å, ±0.009), distorted molecules. Atoms in the order of the SMILES, hydrogens last

Clc1ccc(CSCOc2ccccc2)cc1:

Energy above the relaxed shape: 0.640 eV

atom x y z Fx Fy Fz
Cl1 -0.398 3.747 -2.082 -0.379 -0.861 0.757
C2 -0.927 2.474 -0.936 1.251 0.989 -0.230
C3 -1.937 1.621 -1.285 -0.907 1.340 -2.506
C4 -2.346 0.669 -0.416 -1.197 -1.585 0.389
C5 -1.701 0.535 0.795 -0.165 -1.802 1.415
C6 -2.138 -0.605 1.754 -0.115 1.430 -0.045
S7 -0.806 -1.595 2.404 0.452 -0.315 0.613
C8 -0.496 -2.702 1.037 1.364 1.960 -1.218
O9 -0.300 -1.976 -0.227 -0.366 -1.372 1.426
C10 0.855 -1.288 -0.380 -1.849 1.030 -2.878
C11 0.866 -0.526 -1.590 3.372 0.183 2.064
C12 2.036 0.245 -1.846 -2.433 0.361 -1.619
C13 3.087 0.345 -0.974 -0.402 -1.190 1.247
C14 2.995 -0.420 0.203 1.330 0.673 -0.011
C15 1.885 -1.229 0.478 2.247 -0.212 2.354
C16 -0.614 1.333 1.136 -0.366 0.131 0.028
C17 -0.234 2.329 0.269 0.014 0.662 -0.925
H18 -2.462 1.756 -2.259 0.588 -0.129 0.864
H19 -3.182 -0.011 -0.723 0.892 0.630 0.527
H20 -2.613 -0.165 2.657 0.234 -0.265 -0.511
H21 -2.865 -1.239 1.274 -0.285 -0.202 -0.177
H22 0.360 -3.332 1.256 0.151 0.035 0.183
H23 -1.324 -3.293 0.840 -1.612 -1.098 -0.327
H24 0.070 -0.567 -2.255 -1.247 -0.046 -0.955
H25 2.019 0.885 -2.753 0.118 -0.614 0.573
H26 3.923 0.955 -1.225 0.465 0.260 0.146
H27 3.848 -0.357 0.919 -0.952 -0.246 -0.525
H28 1.924 -1.783 1.437 -0.282 0.389 -0.836
H29 -0.082 1.209 2.069 -0.059 -0.175 -0.013
H30 0.590 2.993 0.459 0.138 0.038 0.192

COS(=O)(=O)OCB(O)O:

Energy above the relaxed shape: 10.941 eV

atom x y z Fx Fy Fz
C1 2.722 -0.378 -0.960 -1.015 3.876 11.774
O2 1.539 -0.717 -1.244 -9.948 -1.318 0.026
S3 0.595 -1.143 0.039 -0.052 -19.295 -12.320
O4 -0.705 -1.751 -0.539 4.600 2.266 0.314
O5 1.331 -2.050 0.828 1.627 -0.973 -0.135
O6 0.252 -0.201 0.861 -4.101 16.888 8.728
C7 -0.461 1.004 0.131 -4.542 -0.401 9.957
B8 -2.259 0.676 0.657 5.444 -2.268 -2.983
O9 -2.704 1.907 0.783 -4.601 0.223 0.666
O10 -2.658 -0.604 0.645 -12.230 28.366 12.622
H11 3.016 0.022 -1.694 5.087 5.959 -9.884
H12 3.191 -1.167 -0.711 4.377 -5.018 2.488
H13 2.738 0.612 0.089 0.311 -2.824 -2.889
H14 -0.278 1.154 -0.809 1.729 0.277 -5.155
H15 -0.188 1.782 0.906 0.011 -0.509 -1.685
H16 -3.726 1.873 0.829 2.186 0.506 0.133
H17 -2.419 -1.229 0.374 11.119 -25.756 -11.660